Calculated positions (Å) and forces (kcal/mol/Å, ±0.2), a distorted molecule. Atoms in the order of the SMILES, hydrogens last

FC(F)[C@@H]1O[C@@H]1c1ccccc1

Energy above the relaxed shape: 220.3 kcal/mol

20
positions, forces
F -2.951 0.032 -0.265 -99.5 -59.4 -132.7
C -2.377 0.557 0.693 146.1 -58.4 48.8
F -3.081 1.260 1.402 -152.1 145.5 88.3
C -2.049 -0.540 1.669 250.9 106.0 -95.4
O -0.621 -0.121 2.324 -79.4 95.2 116.3
C -0.318 -0.937 1.456 13.5 -105.5 -140.8
C 0.659 -0.489 0.253 -106.1 -154.9 -39.3
C 0.943 0.746 0.153 65.2 187.8 58.2
C 1.805 1.262 -0.926 -60.4 -76.4 55.4
C 2.002 0.325 -1.965 101.5 152.1 -4.6
C 1.560 -0.928 -2.082 -98.0 60.7 225.6
C 0.734 -1.380 -1.028 192.8 413.8 -23.8
H -1.647 1.237 0.270 34.7 -14.2 7.9
H -2.401 -1.294 2.124 -76.5 -112.2 73.3
H -0.217 -1.999 1.743 6.5 4.9 -1.7
H 0.739 1.481 1.268 13.3 -47.9 -85.0
H 2.299 2.140 -0.557 11.5 11.6 -32.0
H 2.815 0.813 -2.598 -28.8 -33.2 -3.4
H 1.596 -1.460 -2.814 26.9 -135.1 -199.4
H 0.407 -2.108 -0.773 -162.1 -380.3 84.2